Acidities, computed (isolated molecules, 298.15 K, ±0.02 eV)

**N#CCC(N)CCN**

{"ion_formed": "N#C[CH-]C(N)CCN", "atom": "C", "deprotonation_enthalpy_ev": 16.080}
{"ion_formed": "N#CCC([NH-])CCN", "atom": "N", "deprotonation_enthalpy_ev": 16.414}
{"ion_formed": "N#CCC(N)CC[NH-]", "atom": "N", "deprotonation_enthalpy_ev": 16.478}

**CC(C)c1ccc2c(C(C)C)c[nH]c2c1**

{"ion_formed": "CC(C)c1ccc2c(C(C)C)c[n-]c2c1", "atom": "N", "deprotonation_enthalpy_ev": 15.164}

**C#Cc1cccc(C=CCSC)c1**

{"ion_formed": "[C-]#Cc1cccc(C=CCSC)c1", "atom": "C", "deprotonation_enthalpy_ev": 15.973}

**OCCc1ccc(-c2cccs2)o1**

{"ion_formed": "[O-]CCc1ccc(-c2cccs2)o1", "atom": "O", "deprotonation_enthalpy_ev": 15.992}

**CSc1cc2cccc(C#N)c2[nH]1**

{"ion_formed": "CSc1cc2cccc(C#N)c2[n-]1", "atom": "N", "deprotonation_enthalpy_ev": 14.515}